Proton affinities of CN(CCO)C(=O)CCO (computed, isolated molecules, 298.15 K, ±2 kJ/mol)

ion formed: atom; proton affinity (kJ/mol)
CN(CCO)C(=[OH+])CCO: O; 951.1